## Computed isomers (isolated molecules, 298.15 K)

### C15H22N4O3S2 (±1.4 kJ/mol)

isomer: enthalpy above the lowest of these (kJ/mol)
CS(=O)(=O)[C@H]1CCNC[C@H]([C@H](C=O)[C@@H]2Cc3cnnnc3C2)CS1: 0
CS(=O)(=O)[C@H]1CCNC[C@H]([C@@H](C=O)[C@@H]2Cc3cnnnc3C2)CS1: 2
CS(=O)(=O)[C@H]1CCNC[C@H]([C@@H](C=O)[C@H]2Cc3cnnnc3C2)CS1: 6
CS(=O)(=O)[C@H]1CCNC[C@H]([C@H](C=O)[C@H]2Cc3cnnnc3C2)CS1: 10

### C2H4BClO2 (±0.7 kJ/mol)

OB(O)/C=C\Cl: 0
OB(O)/C=C/Cl: 3

### C7H10F3N (±0.9 kJ/mol)

FC(F)(F)C/C=N/CC1CC1: 0
FC(F)(F)C/C=N\CC1CC1: 18

### C4H8ClNOS (±1.5 kJ/mol)

NC(=O)[C@H](Cl)CCS: 0
CC(=O)N[C@H](Cl)CS: 4

### C18H29N3O2S (±1.4 kJ/mol)

C=C[C@H]1[C@@H](C(=O)N[C@H]2C[C@H]3CCNC[C@H]32)NC[C@]2(OC)SCC[C@H]12: 0
C=C[C@H]1[C@H](C(=O)N[C@@H]2C[C@@H]3CCNC[C@@H]32)NC[C@]2(OC)SCC[C@H]12: 2
C=C[C@@H]1[C@H](C(=O)N[C@H]2C[C@@H]3CCNC[C@@H]32)NC[C@@]2(OC)SCC[C@H]12: 14
C=C[C@H]1[C@H](C(=O)N[C@@H]2C[C@@H]3CCNC[C@@H]32)NC[C@]2(OC)SCC[C@@H]12: 19

### C11H11ClO (±1 kJ/mol)

C/C(=C/[C@H]1CO1)c1ccc(Cl)cc1: 0
C/C(=C\[C@H]1CO1)c1ccc(Cl)cc1: 2